# Vibrations (calculated, isolated molecules, harmonic)

## O=C(O)c1cncnc1Oc1cc[nH]c1, C9H7N3O3

Vibrational wavenumbers, cm⁻¹: 25, 37, 65, 80, 123, 194, 239, 299, 332, 391, 401, 410, 472, 522, 575, 612, 637, 645, 679, 686, 697, 753, 754, 785, 812, 816, 855, 895, 908, 977, 992, 1033, 1070, 1088, 1097, 1163, 1185, 1228, 1250, 1278, 1285, 1325, 1347, 1410, 1437, 1440, 1474, 1482, 1532, 1602, 1622, 1637, 1821, 3198, 3206, 3267, 3284, 3287, 3672, 3698
Zero-point energy: 4.345 eV
Entropy at 298.15 K (vibrations below 60 cm^-1 counted as 60): 460.4 J/(mol K)
Rotational constants (GHz): 1.142, 0.407, 0.320

## CC(=O)O[SiH2]CCCO, C5H12O3Si

Vibrational wavenumbers, cm⁻¹: 45, 60, 74, 100, 117, 135, 211, 229, 261, 331, 383, 398, 483, 559, 605, 613, 687, 748, 796, 842, 876, 897, 918, 956, 964, 1006, 1032, 1042, 1074, 1096, 1120, 1202, 1273, 1307, 1313, 1380, 1385, 1412, 1415, 1456, 1479, 1488, 1494, 1517, 1769, 2272, 2306, 3024, 3028, 3044, 3064, 3072, 3094, 3104, 3139, 3180, 3833
Zero-point energy: 4.631 eV
Entropy at 298.15 K (vibrations below 60 cm^-1 counted as 60): 445.3 J/(mol K)
Rotational constants (GHz): 3.516, 0.644, 0.597